## Calculated bond strengths (gas phase, 298.15 K, machine-learned potential, ±0.02 eV)

### CC(C)c1ccc2ccc(F)cc2n1

bond: radicals formed, bond dissociation enthalpy (eV)
C-C: [CH3] + C[CH]c1ccc2ccc(F)cc2n1, 3.311
C-H: C[C](C)c1ccc2ccc(F)cc2n1 + [H], 3.721
C-C: C[CH]C + Fc1ccc2cc[c]nc2c1, 4.213
C-H: [CH2]C(C)c1ccc2ccc(F)cc2n1 + [H], 4.416
C-H: CC(C)c1c[c]c2ccc(F)cc2n1 + [H], 4.867
C-H: CC(C)c1[c]cc2ccc(F)cc2n1 + [H], 4.892
C-H: CC(C)c1ccc2[c]cc(F)cc2n1 + [H], 4.908
C-H: CC(C)c1ccc2c[c]c(F)cc2n1 + [H], 5.004
C-H: CC(C)c1ccc2ccc(F)[c]c2n1 + [H], 5.097
C-F: CC(C)c1ccc2cc[c]cc2n1 + [F], 5.484

### CON1CCCC1=O

C-O: [CH3] + [O]N1CCCC1=O, 2.487
N-O: C[O] + O=C1CCC[N]1, 2.600
C-H: CON1[CH]CCC1=O + [H], 4.078
C-H: CON1CC[CH]C1=O + [H], 4.105
C-H: [CH2]ON1CCCC1=O + [H], 4.283
C-H: CON1C[CH]CC1=O + [H], 4.289

### C#CCC1C(=O)NC1C(C)=O

C-C: C#C[CH2] + CC(=O)C1[CH]C(=O)N1, 3.477
C-C: C#CCC1[CH]NC1=O + C[C]=O, 3.585
C-C: C#CCC1C(=O)NC1[C]=O + [CH3], 3.774
C-H: C#CCC1[C](C(C)=O)NC1=O + [H], 3.781
C-H: C#C[CH]C1C(=O)NC1C(C)=O + [H], 3.874
C-H: C#CCC1C(=O)NC1C([CH2])=O + [H], 4.167
C-H: C#CC[C]1C(=O)NC1C(C)=O + [H], 4.272
N-H: C#CCC1C(=O)[N]C1C(C)=O + [H], 4.686
C-C: [C]#C + [CH2]C1C(=O)NC1C(C)=O, 5.410
C-H: [C]#CCC1C(=O)NC1C(C)=O + [H], 5.787

### C#Cc1ccc2nc(S(C)(=O)=O)[nH]c2c1

C-S: C#Cc1ccc2nc([S](=O)=O)[nH]c2c1 + [CH3], 3.233
C-S: C#Cc1ccc2n[c][nH]c2c1 + C[S](=O)=O, 3.603
N-H: C#Cc1ccc2c(c1)[N]C(S(C)(=O)=O)=N2 + [H], 4.444
C-H: C#Cc1ccc2nc(S([CH2])(=O)=O)[nH]c2c1 + [H], 4.545
C-H: C#Cc1[c]cc2nc(S(C)(=O)=O)[nH]c2c1 + [H], 4.966
C-H: C#Cc1c[c]c2nc(S(C)(=O)=O)[nH]c2c1 + [H], 4.992
C-H: C#Cc1[c]c2[nH]c(S(C)(=O)=O)nc2cc1 + [H], 5.004
C-H: [C]#Cc1ccc2nc(S(C)(=O)=O)[nH]c2c1 + [H], 5.661
C-C: [C]#C + CS(=O)(=O)c1nc2cc[c]cc2[nH]1, 6.071

### CSc1cc(S(C)(=O)=O)[nH]n1

C-S: [CH3] + CS(=O)(=O)c1cc([S])n[nH]1, 3.024
C-S: CSc1cc([S](=O)=O)[nH]n1 + [CH3], 3.179
C-S: CSc1c[c][nH]n1 + C[S](=O)=O, 3.766
C-S: C[S] + CS(=O)(=O)c1c[c]n[nH]1, 3.989
C-H: [CH2]Sc1cc(S(C)(=O)=O)[nH]n1 + [H], 4.134
N-H: CSC1=N[N]C(S(C)(=O)=O)=C1 + [H], 4.210
C-H: [CH2]S(=O)(=O)c1cc(SC)n[nH]1 + [H], 4.517
C-H: CSc1[c]c(S(C)(=O)=O)[nH]n1 + [H], 5.301

### C=Cc1cccc(C(=O)OCC=O)c1

C-O: C=Cc1cccc(C([O])=O)c1 + [CH2]C=O, 3.456
C-C: [CH2]OC(=O)c1cccc(C=C)c1 + [CH]=O, 3.487
C-H: C=Cc1cccc(C(=O)O[CH]C=O)c1 + [H], 3.813
C-H: C=Cc1cccc(C(=O)OC[C]=O)c1 + [H], 3.876
C-O: C=Cc1cccc([C]=O)c1 + [O]CC=O, 4.341
C-H: C=[C]c1cccc(C(=O)OCC=O)c1 + [H], 4.495
C-C: C=Cc1c[c]ccc1 + O=[C]OCC=O, 4.734
C-H: [CH]=Cc1cccc(C(=O)OCC=O)c1 + [H], 4.858
C-H: C=Cc1[c]ccc(C(=O)OCC=O)c1 + [H], 4.869
C-H: C=Cc1c[c]cc(C(=O)OCC=O)c1 + [H], 4.898
C-H: C=Cc1[c]c(C(=O)OCC=O)ccc1 + [H], 4.909
C-H: C=Cc1cc[c]c(C(=O)OCC=O)c1 + [H], 4.948
C-C: [CH]=C + O=CCOC(=O)c1c[c]ccc1, 5.037

### C[Si](C)(CO)n1cnnn1

C-Si: C[Si](C)n1cnnn1 + [CH2]O, 3.729
C-H: C[Si](C)([CH]O)n1cnnn1 + [H], 3.814
C-O: [CH2][Si](C)(C)n1cnnn1 + [OH], 3.845
C-Si: [CH3] + C[Si](CO)n1cnnn1, 4.091
O-H: C[Si](C)(C[O])n1cnnn1 + [H], 4.249
C-H: [CH2][Si](C)(CO)n1cnnn1 + [H], 4.422
C-H: C[Si](C)(CO)n1[c]nnn1 + [H], 5.224
N-Si: C[Si](C)CO + C1=NN=N[N]1, 5.265